A distorted molecule: computed positions (Å) and forces (eV/Å, ±0.009); atoms in the order of the SMILES, hydrogens last

C[S@@](=O)/C=C/C[C@H]1CO1:

Energy above the relaxed shape: 0.335 eV

atom	x (Å)	y (Å)	z (Å)	Fx (eV/Å)	Fy (eV/Å)	Fz (eV/Å)
C1	-0.834	1.413	3.271	0.013	0.012	0.009
S2	-0.010	-0.078	2.695	-0.022	-0.018	-0.002
O3	-1.065	-1.096	2.492	0.017	0.015	0.001
C4	0.426	0.557	1.095	-0.012	-0.021	-0.006
C5	-0.080	-0.016	0.006	0.024	-0.004	-0.025
C6	0.270	0.376	-1.396	0.220	0.272	0.019
C7	0.948	-0.759	-2.116	0.497	1.359	1.065
C8	0.140	-1.634	-2.871	1.996	-5.404	-0.980
O9	0.924	-0.702	-3.541	0.136	1.097	-0.511
H10	-1.671	1.616	2.607	-0.002	0.003	-0.006
H11	-0.125	2.240	3.279	-0.006	-0.009	-0.005
H12	-1.183	1.210	4.280	-0.001	-0.001	0.006
H13	1.151	1.362	1.079	-0.002	0.009	-0.003
H14	-0.777	-0.836	0.150	-0.004	-0.009	0.012
H15	-0.636	0.629	-1.950	0.006	0.009	-0.003
H16	0.918	1.253	-1.400	-0.021	0.055	0.047
H17	1.900	-1.076	-1.704	-0.120	-0.173	0.008
H18	0.564	-2.735	-3.024	-1.050	2.199	0.410
H19	-0.897	-1.624	-2.942	-1.668	0.607	-0.036